Tautomers (calculated, gas phase, 298.15 K, from a machine-learned potential, ±0.5 kcal/mol)

tautomer A: tautomer B, ΔH (A to B) (kcal/mol), ΔG (A to B) (kcal/mol), B at equilibrium (%)
- COC(N)C(=O)NCC(C)=O: COC(N)C(O)=NC=C(C)O, 15.4, 16.3, <1
- COC(N)C(=O)NCC(C)=O: COC(N)=C(O)NCC(C)=O, 26.5, 26.9, <1
- COC(N)C(=O)NCC(C)=O: C=C(O)CNC(O)C(=N)OC, 24.3, 25.8, <1
- COC(N)C(=O)NCC(C)=O: COC(N)C(O)=NCC(C)=O, 14.2, 15.5, <1
- COC(N)C(=O)NCC1CC1: COC(N)C(O)=NCC1CC1, 13.9, 14.5, <1
- COC(N)C(=O)NCC1CC1: COC(N)=C(O)NCC1CC1, 25.9, 25.9, <1
- COC(N)C(=O)NCC1CC1: COC(=N)C(O)NCC1CC1, 13.4, 13.9, <1
- COC(N)C(=O)NCCl: COC(=N)C(O)NCCl, 11.9, 12.8, <1
- COC(N)C(=O)NCCl: COC(N)C(O)=NCCl, 14.3, 14.6, <1
- COC(N)C(=O)NCCl: COC(N)=C(O)NCCl, 25.6, 26.1, <1
- COC(N)C(=O)NCF: COC(=N)C(O)NCF, 12.1, 12.7, <1
- COC(N)C(=O)NCF: COC(N)=C(O)NCF, 24.6, 24.4, <1
- COC(N)C(=O)NCF: COC(N)C(O)=NCF, 13.6, 13.7, <1
- COC(N)C(=O)NCNC(C)=O: COC(N)=C(O)NCNC(C)=O, 26.9, 26.5, <1
- COC(N)C(=O)NCNC(C)=O: COC(N)=C(O)NCN=C(C)O, 40.4, 41.0, <1
- COC(N)C(=O)NCNC(C)=O: COC(=N)C(O)NCNC(C)=O, 16.6, 16.4, <1
- COC(N)C(=O)NCNC(C)=O: COC(N)C(O)=NCNC(C)=O, 17.6, 17.0, <1
- COC(N)C(=O)NCS: COC(=N)C(O)NCS, 14.8, 15.5, <1
- COC(N)C(=O)NCS: COC(N)C(O)=NCS, 14.0, 14.2, <1
- COC(N)C(=O)NCS: COC(N)=C(O)NCS, 24.4, 24.6, <1
- COC(N)C(=O)NCS(C)(=O)=O: COC(=N)C(O)NCS(C)(=O)=O, 15.0, 15.7, <1
- COC(N)C(=O)NCS(C)(=O)=O: COC(N)=C(O)NCS(C)(=O)=O, 25.6, 26.0, <1
- COC(N)C(=O)NCS(C)(=O)=O: COC(N)C(O)=NCS(C)(=O)=O, 13.9, 14.8, <1
- COC(N)C(=O)NCSC: COC(N)C(O)=NCSC, 14.8, 15.2, <1
- COC(N)C(=O)NCSC: COC(N)=C(O)NCSC, 29.5, 28.9, <1
- COC(N)C(=O)NCSC: COC(=N)C(O)NCSC, 16.0, 15.9, <1